## Reaction energies, computed (isolated molecules, 298.15 K, machine-learned potential, ±3 kJ/mol)

reaction,ΔH (kJ/mol),ΔG (kJ/mol),log10 K
N#CCNC(=O)C(N)C=O + ClCl -> N#CCNC(=O)C(N)(Cl)C=O + Cl,-115.5,-112.0,19.6
N#CCNC(=O)C(N)C=O + OO -> N#CCNC(=O)C(N)C(=O)O + O,-370.3,-361.9,63.4
N#CCNC(=O)C(N)C=O + O -> N#CCNC(=O)C(N)C(O)O,-43.3,7.2,-1.3
N#CCNC(=O)C(N)C=O + CO -> COC(O)C(N)C(=O)NCC#N,-64.0,-7.1,1.2
N#CCNC(=O)C(N)C=O + C#N -> N#CCNC(=O)C(N)C(O)C#N,-56.6,-8.8,1.5
N#CCNC(=O)C(N)C=O + ClCl -> N#CC(Cl)NC(=O)C(N)C=O + Cl,-104.0,-100.6,17.6
N#CCNC(=O)C(N)C=O + NO -> N#CCNC(=O)C(N)C=NO + O,-47.5,-41.8,7.3
N#CCNC(=O)C(N)C=O + C -> C=O + CC(N)C(=O)NCC#N,44.1,37.9,-6.6